Calculated bond strengths of C1CC2OCOCC2CO1 (isolated molecules, 298.15 K, from a machine-learned potential, ±0.5 kcal/mol)

bond: radicals formed; bond dissociation enthalpy (kcal/mol)
C-H: [CH]1CC2OCOCC2CO1 + [H]; 96.0
C-H: [CH]1COCC2COCOC12 + [H]; 101.5
C-H: C1C[C]2OCOCC2CO1 + [H]; 94.9
C-H: [CH]1OCC2COCCC2O1 + [H]; 95.2
C-H: [CH]1OCOC2CCOCC12 + [H]; 95.3
C-H: C1CC2OCOC[C]2CO1 + [H]; 100.5
C-H: [CH]1OCCC2OCOCC12 + [H]; 96.1